Calculated electron affinities of radicals (gas phase, 298.15 K, from a machine-learned potential, ±2 kJ/mol):

radical: anion, electron affinity (kJ/mol)
[NH]CCOC(F)(F)F: [NH-]CCOC(F)(F)F, 123.3
CCC(C)[CH]C(=O)OC: CCC(C)[CH-]C(=O)OC, 154.0
O=CCNS(=O)(=O)[CH]O: O=CCNS(=O)(=O)[CH-]O, 182.9
[S]C1C=CC=C1: [S-]C1C=CC=C1, 213.1
[CH2]C(=O)C(=N)CSC: [CH2-]C(=O)C(=N)CSC, 231.1
O=C[CH]NS(=O)(=O)CO: O=C[CH-]NS(=O)(=O)CO, 280.0
[O]CS(=O)(=O)NCC=O: O=CCNS(=O)(=O)C[O-], 333.1
O=CC[N]S(=O)(=O)CO: O=CC[N-]S(=O)(=O)CO, 349.9
[O]C(=O)n1cnnn1: O=C([O-])n1cnnn1, 486.6